Heats of reaction, calculated (isolated molecules, 298.15 K, ±0.9 kcal/mol):

{"reaction": "C=CC(Cc1ccccc1)NC=COC(C)=O + O = C=CC(Cc1ccccc1)NCC(O)OC(C)=O", "heat_of_reaction_kcal_per_mol": -12.5, "gibbs_energy_of_reaction_kcal_per_mol": -1.3}
{"reaction": "C=CC(Cc1ccccc1)NC=COC(C)=O + ClCl = C=CC(NC=COC(C)=O)C(Cl)c1ccccc1 + Cl", "heat_of_reaction_kcal_per_mol": -28.2, "gibbs_energy_of_reaction_kcal_per_mol": -28.5}
{"reaction": "C=CC(Cc1ccccc1)NC=COC(C)=O + ClCl = C=CC(Cc1cccc(Cl)c1)NC=COC(C)=O + Cl", "heat_of_reaction_kcal_per_mol": -24.5, "gibbs_energy_of_reaction_kcal_per_mol": -24.7}
{"reaction": "C=CC(Cc1ccccc1)NC=COC(C)=O + Br = C=CC(Cc1ccccc1)NC(Br)COC(C)=O", "heat_of_reaction_kcal_per_mol": -16.3, "gibbs_energy_of_reaction_kcal_per_mol": -5.9}
{"reaction": "CCN1CC1c1ccc(OC)cc1 + ClCl = CCN1C(Cl)C1c1ccc(OC)cc1 + Cl", "heat_of_reaction_kcal_per_mol": -29.5, "gibbs_energy_of_reaction_kcal_per_mol": -29.0}
{"reaction": "CCN1CC1c1ccc(OC)cc1 + ClCl = COc1ccc(C2CN2CCCl)cc1 + Cl", "heat_of_reaction_kcal_per_mol": -28.1, "gibbs_energy_of_reaction_kcal_per_mol": -27.5}
{"reaction": "CCN1CC1c1ccc(OC)cc1 + O[N+](=O)[O-] = CCN1CC1c1ccc(OC)c([N+](=O)[O-])c1 + O", "heat_of_reaction_kcal_per_mol": -25.5, "gibbs_energy_of_reaction_kcal_per_mol": -24.1}
{"reaction": "CCN1CC1c1ccc(OC)cc1 + ClCl = CCN1CC1c1ccc(OC)cc1Cl + Cl", "heat_of_reaction_kcal_per_mol": -29.7, "gibbs_energy_of_reaction_kcal_per_mol": -29.0}